Torsional profiles (computed, isolated molecules, the rest relaxed at each angle, atoms numbered as in the SMILES, hydrogens last, ±0.4 kJ/mol)

CC(C)[C@@H]1CC=CCC1:

C1-C2-C4-C5 angle (degrees): relative energy (kJ/mol)
0: 15.9
30: 9.1
60: 0.6
90: 7.6
120: 29.1
150: 18.9
180: 3.4
210: 1.9
240: 14.8
270: 8.7
300: 0.1
330: 3.5

C#CCC(C)(C)C:

C2-C3-C4-C5 angle (degrees): relative energy (kJ/mol)
0: 21.5
30: 10.2
60: 0.0
90: 9.7
120: 21.5
150: 10.3
180: 0.0
210: 10.3
240: 21.5
270: 9.7
300: 0.0
330: 10.2

C=C(O)C[SiH3]:

C1-C2-C4-Si5 angle (degrees): relative energy (kJ/mol)
0: 3.7
30: 4.8
60: 4.7
90: 1.0
120: 0.0
150: 4.8
180: 10.6
210: 4.8
240: 0.0
270: 1.0
300: 4.7
330: 4.8